# Calculated reaction thermochemistry (isolated molecules, 298.15 K, ±0.03 eV)

{"reaction": "CC(=O)C1CCC(C(=O)O)CC1N(C)C + chlorine, ClCl = CC(=O)C1CCC(C(=O)O)CC1N(C)CCl + hydrogen chloride, Cl", "type": "chlorination of a saturated carbon", "delta_h_ev": -1.343}
{"reaction": "CC(=O)C1CCC(C(=O)O)CC1N(C)C + water, O = CN(C)C1CC(C(=O)O)CCC1C(C)(O)O", "type": "hydration of the carbonyl group", "delta_h_ev": -0.344}
{"reaction": "CC(=O)C1CCC(C(=O)O)CC1N(C)C = CC(=O)C1CCCCC1N(C)C + carbon dioxide, O=C=O", "type": "loss of carbon dioxide", "delta_h_ev": -0.229}
{"reaction": "CC(=O)C1CCC(C(=O)O)CC1N(C)C + hydrogen cyanide, C#N = CN(C)C1CC(C(=O)O)CCC1C(C)(O)C#N", "type": "addition of hydrogen cyanide to the carbonyl group", "delta_h_ev": -0.634}
{"reaction": "CC(=O)C1CCC(C=O)CC1N + hydroxylamine, NO = CC(=O)C1CCC(C=NO)CC1N + water, O", "type": "oxime formation", "delta_h_ev": -0.553}
{"reaction": "CC(=O)C1CCC(C=O)CC1N + methanol, CO = COC(O)C1CCC(C(C)=O)C(N)C1", "type": "addition of methanol to the carbonyl group", "delta_h_ev": -0.446}
{"reaction": "CC(=O)C1CCC(C=O)CC1N + hydrogen peroxide, OO = CC(=O)C1CCC(C(=O)O)CC1N + water, O", "type": "oxidation of the C(=O)-H group with hydrogen peroxide", "delta_h_ev": -3.837}
{"reaction": "CC(=O)C1CCC(C=O)CC1N + water, O = CC(O)(O)C1CCC(C=O)CC1N", "type": "hydration of the carbonyl group", "delta_h_ev": -0.296}